Bond dissociation enthalpies (calculated, isolated molecules, 298.15 K, machine-learned potential, ±2 kJ/mol)

**CSC1CCCCC1SC**

bond: radicals formed; bond dissociation enthalpy (kJ/mol)
C-S: [CH3] + CSC1CCCCC1[S]; 301
C-S: C[S] + CSC1[CH]CCCC1; 297
C-H: [CH2]SC1CCCCC1SC + [H]; 391
C-H: CS[C]1CCCCC1SC + [H]; 376
C-H: CSC1[CH]CCCC1SC + [H]; 409
C-H: CSC1C[CH]CCC1SC + [H]; 414

**N#CC(COc1ccccc1)CC(=O)O**

C-C: [C]#N + O=C(O)C[CH]COc1ccccc1; 497
C-C: N#C[CH]CC(=O)O + [CH2]Oc1ccccc1; 335
C-O: [CH2]C(C#N)CC(=O)O + [O]c1ccccc1; 284
C-O: N#CC(C[O])CC(=O)O + [c]1ccccc1; 426
C-C: N#C[CH]COc1ccccc1 + [CH2]C(=O)O; 331
C-C: [CH2]C(C#N)COc1ccccc1 + O=[C]O; 392
C-O: N#CC(C[C]=O)COc1ccccc1 + [OH]; 461
C-H: N#C[C](COc1ccccc1)CC(=O)O + [H]; 385
C-H: N#CC([CH]Oc1ccccc1)CC(=O)O + [H]; 407
C-H: N#CC(COc1[c]cccc1)CC(=O)O + [H]; 471
C-H: N#CC(COc1c[c]ccc1)CC(=O)O + [H]; 471
C-H: N#CC(COc1cc[c]cc1)CC(=O)O + [H]; 476
C-H: N#CC([CH]C(=O)O)COc1ccccc1 + [H]; 403
O-H: N#CC(COc1ccccc1)CC([O])=O + [H]; 466